Calculated geometry (isolated molecules, Å, at the energy minimum)

CC(C)(C)[C@]1(CC[C@H]2CCN2)CCCN1, C13H26N2

Rotational constants (GHz): 0.982, 0.336, 0.294

41
CC(C)(C)[C@]1(CC[C@H]2CCN2)CCCN1 C13H26N2
H -2.1448 1.5713 -3.4766
C -2.1287 -0.6398 -1.8849
H 0.9229 -3.2486 4.3172
N 0.7360 1.6794 -0.8247
H -1.6956 -1.6200 -1.6885
C 0.7265 2.6425 0.2736
H -2.3191 1.3241 0.1187
H -0.0234 -3.3606 1.7035
H -2.6801 -0.7062 -2.8237
H -0.6698 -1.2520 0.2569
H -1.2032 3.4421 -0.2217
C 2.2795 -2.0052 2.9971
H 1.2297 2.2762 1.1778
H 0.7299 0.7842 -3.1796
H 2.0378 0.0126 0.8708
H -0.5488 -0.0906 -4.0217
H -1.1924 0.8595 1.3719
C 0.1853 -0.6437 -0.0479
H -0.9768 2.5351 -2.5634
H 3.3456 -2.2059 2.9495
C 1.1260 -0.5262 1.1462
H 0.7056 -1.2019 -0.8307
H 1.6359 1.2353 -0.9378
H -0.9678 3.2412 1.5186
C 1.3396 -3.1804 3.3146
H 2.0888 -1.1468 3.6383
H 0.4341 -0.9286 -2.8327
C -0.3428 0.6859 -0.6226
H 0.6558 0.0230 1.9641
C -1.0559 0.4460 -1.9958
H 1.2099 3.5705 -0.0312
H -2.8475 -0.4218 -1.0937
C -0.7607 2.8048 0.5432
C -1.7135 1.7372 -2.4883
H 2.0172 -2.4660 0.8826
C -1.2733 1.3701 0.4123
N 0.4011 -2.6568 2.2936
C 1.5096 -1.8906 1.6680
H -2.5200 2.0656 -1.8324
H 1.7895 -4.1390 3.0424
C -0.0417 0.0244 -3.0627

CS/N=C/C=C\N, C4H8N2S

Rotational constants (GHz): 4.817, 1.152, 0.936

15
CS/N=C/C=C\N C4H8N2S
H -2.3524 0.0656 1.8389
H -3.3832 0.3664 -0.2254
H 2.3305 -1.4199 1.3040
C -1.5941 0.3518 -1.3508
C -2.3076 0.2574 -0.1978
H 0.2808 0.3515 -2.4191
N 0.5797 0.0212 -0.3904
H 3.8390 -0.5378 0.9907
H -2.1328 0.5284 -2.2680
H -0.7734 -0.0347 1.0962
S 2.2531 -0.0558 -0.6653
N -1.7794 0.0130 1.0214
C -0.1651 0.2392 -1.4285
H 2.4519 0.3189 1.6919
C 2.7531 -0.4652 1.0021

CS/N=C\C=C/N, C4H8N2S

Rotational constants (GHz): 10.094, 0.849, 0.788

15
CS/N=C\C=C/N C4H8N2S
H -1.7682 -3.7960 0.1331
N -1.2581 -2.9841 0.4260
H -0.8118 -0.5093 1.4120
N 0.0889 1.0679 0.5918
H 1.7164 3.3405 0.8911
H -1.7752 -2.3851 1.0436
H 0.6799 -0.8363 -1.3120
C -0.2550 -0.1742 0.5397
C -0.4537 -2.3930 -0.5198
H -0.1641 -3.0549 -1.3245
C 1.1477 3.3702 -0.0338
H 0.1731 3.8186 0.1367
S 0.9589 1.7201 -0.7029
H 1.6912 3.9477 -0.7794
C 0.0299 -1.1320 -0.5016